Heats of reaction, computed (gas phase, 298.15 K, from a machine-learned potential, ±0.02 eV):

reaction: reaction enthalpy (eV); ΔG (eV)
- CC(F)B(O)O + ClCl → CC(F)(Cl)B(O)O + Cl: -1.364; -1.333
- CC(F)B(O)O + ClCl → OB(O)C(F)CCl + Cl: -1.189; -1.166
- CC(F)B(O)O + C → CC + OB(O)CF: 0.255; 0.220
- CC(F)C(C)(C)C + C → CC(C)(C)C + CCF: 0.243; 0.213
- CC(F)C(C)(C)C + ClCl → CC(F)C(C)(C)CCl + Cl: -1.241; -1.216
- CC(F)C(C)(C)C + ClCl → CC(C)(C)C(F)CCl + Cl: -1.131; -1.114
- CC(F)C(N)=O + O → CC(F)C(=O)O + N: 0.235; 0.248
- CC(F)C(N)=O + C → CC(N)=O + CCF: 0.252; 0.112
- CC(F)C(N)=O + ClCl → NC(=O)C(F)CCl + Cl: -1.119; -1.088
- CC(F)C(N)=O + ClCl → CC(F)(Cl)C(N)=O + Cl: -1.247; -1.214
- CC(F)C1CCC1 + C → CC1CCC1 + CCF: 0.318; 0.224
- CC(F)C1CCC1 + [H][H] → CCCCC(C)F: -1.472; -1.179
- CC(F)C1CCC1 + [H][H] → CCC(C)C(C)F: -1.483; -1.175
- CC(F)C1CCC1 + ClCl → CC(F)C1CC(Cl)C1 + Cl: -1.388; -1.368
- CC(F)C1CCC1 + C → CC + FCC1CCC1: 0.332; 0.289
- CC(F)C1CCC1 + ClCl → CC(F)C1(Cl)CCC1 + Cl: -1.395; -1.360
- CC(F)C1CO1 + ClCl → FC(CCl)C1CO1 + Cl: -1.126; -1.098
- CC(F)C1CO1 + C → CC + FCC1CO1: 0.354; 0.312
- CC(F)C1CO1 + O → CC(F)C(O)CO: -1.025; -0.535
- CC(F)C1CO1 + ClCl → CC(F)C1OC1Cl + Cl: -1.292; -1.265
- CC(F)CC#N + ClCl → N#CCC(F)CCl + Cl: -1.114; -1.088
- CC(F)CC#N + O → CC(F)CC(N)=O: -0.794; -0.296
- CC(F)CC#N + C → C#N + CCC(C)F: 0.364; 0.349
- CC(F)CC#N + ClCl → CC(F)(Cl)CC#N + Cl: -1.316; -1.278
- CC(F)CC#N + C → CC + N#CCCF: 0.356; 0.312
- CC(F)CC1CC1 + ClCl → FC(CCl)CC1CC1 + Cl: -1.170; -1.132
- CC(F)CC1CC1 + [H][H] → CC(C)CC(C)F: -1.618; -1.270
- CC(F)CC1CC1 + C → CCC1CC1 + CCF: 0.318; 0.230
- CC(F)CC1CC1 + ClCl → CC(F)(Cl)CC1CC1 + Cl: -1.415; -1.368
- CC(F)CC1CC1 + [H][H] → CCCCC(C)F: -1.563; -1.236
- CC(F)CCCO + C → CCC(C)F + CCO: 0.123; 0.004
- CC(F)CCCO → CC(F)CCC=O + [H][H]: 0.694; 0.293
- CC(F)CCCO → C=CCC(C)F + O: 0.385; -0.127
- CC(F)CCCO + C → CCCC(C)F + CO: 0.258; 0.139
- CC(F)CCCO + ClCl → CC(F)C(Cl)CCO + Cl: -1.309; -1.310
- CC(F)CCCO + ClCl → CC(F)CCC(O)Cl + Cl: -1.495; -1.492
- CC(F)CCO → CC(F)CC=O + [H][H]: 0.783; 0.397
- CC(F)CCO + C → CC(C)F + CCO: 0.128; 0.027
- CC(F)CCO → C=CC(C)F + O: 0.460; -0.027
- CC(F)CCO + ClCl → OCCC(F)CCl + Cl: -1.138; -1.119
- CC(F)CCO + ClCl → CC(F)(Cl)CCO + Cl: -1.368; -1.335
- CC(F)CCO + C → CCC(C)F + CO: 0.262; 0.164
- CC(F)CCl + C → CCCl + CCF: 0.236; 0.147
- CC(F)CCl + ClCl → CC(F)C(Cl)Cl + Cl: -1.117; -1.087
- CC(F)CCl → C=C(C)F + Cl: 0.527; 0.073
- CC(F)CCl + O → CC(F)CO + Cl: 0.188; 0.214
- CC(F)CCl + ClCl → CC(F)(Cl)CCl + Cl: -1.353; -1.313
- CC(F)CCl + C → CC(C)F + CCl: 0.117; 0.064
- CC(F)CF + ClCl → CC(F)(Cl)CF + Cl: -1.386; -1.346
- CC(F)CF + C → CC + FCCF: 0.318; 0.298
- CC(F)CF + C → 2 CCF: 0.193; 0.107
- CC(F)CF + ClCl → FCC(F)CCl + Cl: -1.147; -1.124
- CC(F)F + ClCl → FC(F)CCl + Cl: -1.042; -1.026
- CC(F)F + C → CC + FCF: 0.441; 0.419
- CC(F)F + ClCl → CC(F)(F)Cl + Cl: -1.307; -1.274